**Reaction energies (computed, isolated molecules, 298.15 K, from a machine-learned potential, ±0.03 eV)**

reaction: reaction enthalpy (eV)
- CC(C)OC(=O)Cc1cccs1 + chlorine (ClCl) → CC(C)OC(=O)Cc1ccc(Cl)s1 + hydrogen chloride (Cl): -1.108
- CC(C)OC(=O)Cc1cccs1 + water (O) → 2-propanol (CC(C)O) + 2-carboxymethylthiophene (O=C(O)Cc1cccs1): 0.231
- CC(C)OC(=O)Cc1cccs1 + chlorine (ClCl) → CC(C)(Cl)OC(=O)Cc1cccs1 + hydrogen chloride (Cl): -1.248
- CC(C)OC(=O)Cc1cccs1 + nitric acid (O[N+](=O)[O-]) → CC(C)OC(=O)Cc1cc([N+](=O)[O-])cs1 + water (O): -1.253